Geometry, computed (gas phase, Å, at the energy minimum)

CCO[C@@H]1CN[C@@H](/C=N/c2cccnc2)[C@]2(B(O)O)CCC[C@H]12, C16H24BN3O3

Rotational constants (GHz): 0.615, 0.121, 0.119

47
CCO[C@@H]1CN[C@@H](/C=N/c2cccnc2)[C@]2(B(O)O)CCC[C@H]12
C 1.831 -5.150 2.555
C 0.999 -4.214 1.714
O 1.759 -3.046 1.475
C 1.182 -2.166 0.529
C 2.239 -1.122 0.202
N 1.757 -0.085 -0.698
C 0.575 0.581 -0.158
C 0.214 1.712 -1.076
N -0.346 2.768 -0.639
C -0.614 3.796 -1.567
C 0.307 4.230 -2.516
C -0.057 5.268 -3.363
C -1.320 5.831 -3.231
N -2.209 5.435 -2.314
C -1.846 4.450 -1.497
C -0.618 -0.379 0.105
B -1.249 -0.970 -1.223
O -0.615 -0.804 -2.423
O -2.406 -1.696 -1.243
C -1.654 0.289 1.028
C -1.015 0.284 2.427
C -0.032 -0.906 2.434
C -0.113 -1.527 1.027
H 1.275 -6.062 2.770
H 2.097 -4.675 3.498
H 2.748 -5.414 2.033
H 0.066 -3.965 2.233
H 0.733 -4.681 0.758
H 0.959 -2.728 -0.392
H 3.102 -1.615 -0.244
H 2.580 -0.652 1.126
H 1.515 -0.498 -1.592
H 0.868 1.029 0.795
H 0.445 1.574 -2.136
H 1.288 3.779 -2.569
H 0.629 5.642 -4.109
H -1.631 6.641 -3.877
H -2.562 4.143 -0.746
H -1.103 -1.219 -3.139
H -2.831 -1.761 -0.388
H -1.925 1.289 0.693
H -2.570 -0.309 1.051
H -1.771 0.197 3.206
H -0.489 1.221 2.602
H 0.984 -0.577 2.650
H -0.282 -1.645 3.194
H -0.893 -2.297 1.041

CC(=O)[C@@H]1CC[C@@H]2OCS[C@@H]2N1, C8H13NO2S

Rotational constants (GHz): 1.761, 0.519, 0.476

25
CC(=O)[C@@H]1CC[C@@H]2OCS[C@@H]2N1
C -2.738 2.253 -0.502
C -1.919 1.229 0.235
O -2.415 0.444 1.013
C -0.427 1.214 -0.053
C -0.199 0.405 -1.358
C -0.015 -1.067 -1.013
C 1.265 -1.240 -0.213
O 1.148 -2.402 0.589
C 2.215 -2.403 1.494
S 2.310 -0.713 2.188
C 1.488 -0.030 0.724
N 0.271 0.657 1.098
H -3.787 1.975 -0.488
H -2.616 3.211 0.008
H -2.389 2.384 -1.525
H -0.106 2.247 -0.216
H 0.689 0.783 -1.869
H -1.034 0.541 -2.046
H 0.008 -1.687 -1.908
H -0.846 -1.409 -0.395
H 2.138 -1.339 -0.871
H 3.154 -2.649 0.993
H 2.005 -3.115 2.285
H 2.152 0.690 0.243
H -0.353 0.022 1.587